Computed bond strengths (gas phase, 298.15 K, machine-learned potential, ±0.5 kcal/mol)

NCc1cc(CO)on1:

bond	radicals formed	bond dissociation enthalpy (kcal/mol)
C-H	NCc1[c]c(CO)on1 + [H]	121.9
C-C	NCc1c[c]on1 + [CH2]O	106.2
O-H	NCc1cc(C[O])on1 + [H]	106.0
C-C	[CH2]N + OCc1c[c]no1	101.5
N-H	[NH]Cc1cc(CO)on1 + [H]	100.6
C-H	NCc1cc([CH]O)on1 + [H]	84.3
C-H	N[CH]c1cc(CO)on1 + [H]	83.6
C-O	[CH2]c1cc(CN)no1 + [OH]	79.9
C-N	[NH2] + [CH2]c1cc(CO)on1	76.4

NCc1cc(N)no1:

bond	radicals formed	bond dissociation enthalpy (kcal/mol)
C-H	NCc1[c]c(N)no1 + [H]	121.0
C-N	NCc1c[c]no1 + [NH2]	109.7
C-C	[CH2]N + Nc1c[c]on1	103.3
N-H	[NH]Cc1cc(N)no1 + [H]	100.6
N-H	[NH]c1cc(CN)on1 + [H]	94.2
C-H	N[CH]c1cc(N)no1 + [H]	81.3
C-N	[NH2] + [CH2]c1cc(N)no1	73.0